## Bond dissociation enthalpies (computed, gas phase, 298.15 K, ±0.02 eV)

### O=CCOc1cccc(-c2ccccc2)c1

| bond | radicals formed | bond dissociation enthalpy (eV) |
| --- | --- | --- |
| C-O | [CH2]C=O + [O]c1cccc(-c2ccccc2)c1 | 2.507 |
| C-C | [CH]=O + [CH2]Oc1cccc(-c2ccccc2)c1 | 3.437 |
| C-H | O=C[CH]Oc1cccc(-c2ccccc2)c1 + [H] | 3.679 |
| C-H | O=[C]COc1cccc(-c2ccccc2)c1 + [H] | 3.884 |
| C-O | [O]CC=O + [c]1cccc(-c2ccccc2)c1 | 4.410 |
| C-H | O=CCOc1[c]c(-c2ccccc2)ccc1 + [H] | 4.859 |
| C-H | O=CCOc1cccc(-c2[c]cccc2)c1 + [H] | 4.883 |
| C-H | O=CCOc1c[c]cc(-c2ccccc2)c1 + [H] | 4.888 |
| C-H | O=CCOc1cccc(-c2c[c]ccc2)c1 + [H] | 4.889 |
| C-H | O=CCOc1cccc(-c2cc[c]cc2)c1 + [H] | 4.899 |
| C-H | O=CCOc1[c]ccc(-c2ccccc2)c1 + [H] | 4.902 |
| C-H | O=CCOc1cc[c]c(-c2ccccc2)c1 + [H] | 4.926 |
| C-C | O=CCOc1c[c]ccc1 + [c]1ccccc1 | 5.125 |

### C=CC(OC=CSC)C(N)=O

| bond | radicals formed | bond dissociation enthalpy (eV) |
| --- | --- | --- |
| C-O | C=C[CH]C(N)=O + CSC=C[O] | 1.696 |
| C-S | C=CC(OC=C[S])C(N)=O + [CH3] | 2.806 |
| C-C | C=C[CH]OC=CSC + N[C]=O | 3.111 |
| C-H | C=C[C](OC=CSC)C(N)=O + [H] | 3.502 |
| C-S | [CH]=COC(C=C)C(N)=O + C[S] | 3.814 |
| C-C | [CH]=C + CSC=CO[CH]C(N)=O | 4.019 |
| C-H | [CH2]SC=COC(C=C)C(N)=O + [H] | 4.148 |
| C-O | C=CC([O])C(N)=O + [CH]=CSC | 4.355 |
| C-N | C=CC([C]=O)OC=CSC + [NH2] | 4.441 |
| C-H | C=CC(OC=[C]SC)C(N)=O + [H] | 4.476 |
| C-H | C=CC(O[C]=CSC)C(N)=O + [H] | 4.688 |
| C-H | C=[C]C(OC=CSC)C(N)=O + [H] | 4.840 |
| C-H | [CH]=CC(OC=CSC)C(N)=O + [H] | 4.858 |
| N-H | C=CC(OC=CSC)C([NH])=O + [H] | 5.049 |

### c1ccc(OCC2NCCC3CCCCNCC32)nc1

| bond | radicals formed | bond dissociation enthalpy (eV) |
| --- | --- | --- |
| C-O | [O]c1ccccn1 + [CH2]C1NCCC2CCCCNCC21 | 3.305 |
| C-C | [CH2]Oc1ccccn1 + [CH]1NCCC2CCCCNCC12 | 3.516 |
| C-H | [CH]1NCCCCC2CCNC(COc3ccccn3)C12 + [H] | 3.824 |
| C-H | c1ccc(OC[C]2NCCC3CCCCNCC23)nc1 + [H] | 3.872 |
| N-H | c1ccc(OCC2NCCC3CCCC[N]CC32)nc1 + [H] | 3.950 |
| C-H | [CH]1CC2CCCCNCC2C(COc2ccccn2)N1 + [H] | 3.994 |
| C-H | [CH]1CCCC2CCNC(COc3ccccn3)C2CN1 + [H] | 3.995 |
| C-H | c1ccc(OCC2NCC[C]3CCCCNCC32)nc1 + [H] | 4.058 |
| C-H | [CH]1CCCNCC2C1CCNC2COc1ccccn1 + [H] | 4.116 |
| N-H | c1ccc(OCC2[N]CCC3CCCCNCC32)nc1 + [H] | 4.137 |
| C-H | [CH]1CCNCC2C(C1)CCNC2COc1ccccn1 + [H] | 4.149 |
| C-H | c1ccc(OCC2NCCC3CCCCNC[C]32)nc1 + [H] | 4.239 |
| C-H | [CH](Oc1ccccn1)C1NCCC2CCCCNCC21 + [H] | 4.241 |
| C-H | [CH]1CCC2CCNC(COc3ccccn3)C2CNC1 + [H] | 4.257 |
| C-H | [CH]1CNC(COc2ccccn2)C2CNCCCCC12 + [H] | 4.352 |
| C-O | [c]1ccccn1 + [O]CC1NCCC2CCCCNCC21 | 4.527 |
| C-H | [c]1cccc(OCC2NCCC3CCCCNCC32)n1 + [H] | 4.681 |
| C-H | [c]1ccnc(OCC2NCCC3CCCCNCC32)c1 + [H] | 4.869 |
| C-H | [c]1cccnc1OCC1NCCC2CCCCNCC21 + [H] | 4.970 |
| C-H | [c]1ccc(OCC2NCCC3CCCCNCC32)nc1 + [H] | 4.974 |

### O=C(O)N1CCCCC1

| bond | radicals formed | bond dissociation enthalpy (eV) |
| --- | --- | --- |
| C-H | O=C(O)N1[CH]CCCC1 + [H] | 4.080 |
| C-N | O=[C]O + C1CC[N]CC1 | 4.231 |
| C-H | O=C(O)N1CC[CH]CC1 + [H] | 4.299 |
| C-H | O=C(O)N1C[CH]CCC1 + [H] | 4.356 |
| C-O | O=[C]N1CCCCC1 + [OH] | 4.661 |
| O-H | [O]C(=O)N1CCCCC1 + [H] | 4.667 |

### CC1CCCC1S

| bond | radicals formed | bond dissociation enthalpy (eV) |
| --- | --- | --- |
| C-S | CC1[CH]CCC1 + [SH] | 3.155 |
| C-C | [CH3] + SC1[CH]CCC1 | 3.760 |
| S-H | CC1CCCC1[S] + [H] | 3.788 |
| C-H | CC1CCC[C]1S + [H] | 3.967 |
| C-H | C[C]1CCCC1S + [H] | 4.066 |
| C-H | CC1CC[CH]C1S + [H] | 4.164 |
| C-H | CC1C[CH]CC1S + [H] | 4.180 |
| C-H | CC1[CH]CCC1S + [H] | 4.194 |
| C-H | [CH2]C1CCCC1S + [H] | 4.399 |

### Nc1ccc(C(Br)CC(F)F)cc1

| bond | radicals formed | bond dissociation enthalpy (eV) |
| --- | --- | --- |
| C-Br | Nc1ccc([CH]CC(F)F)cc1 + [Br] | 2.537 |
| C-C | Nc1ccc([CH]Br)cc1 + [CH2]C(F)F | 3.452 |
| C-H | Nc1ccc([C](Br)CC(F)F)cc1 + [H] | 3.790 |
| N-H | [NH]c1ccc(C(Br)CC(F)F)cc1 + [H] | 3.972 |
| C-C | [CH2]C(Br)c1ccc(N)cc1 + F[CH]F | 4.047 |
| C-H | Nc1ccc(C(Br)[CH]C(F)F)cc1 + [H] | 4.316 |
| C-H | Nc1ccc(C(Br)C[C](F)F)cc1 + [H] | 4.435 |
| C-C | Nc1cc[c]cc1 + FC(F)C[CH]Br | 4.480 |
| C-N | [NH2] + FC(F)CC(Br)c1cc[c]cc1 | 4.558 |
| C-H | Nc1c[c]c(C(Br)CC(F)F)cc1 + [H] | 4.873 |
| C-H | Nc1[c]cc(C(Br)CC(F)F)cc1 + [H] | 4.926 |
| C-F | Nc1ccc(C(Br)C[CH]F)cc1 + [F] | 5.249 |

### CC(=O)Nc1cocc1S(C)(=O)=O

| bond | radicals formed | bond dissociation enthalpy (eV) |
| --- | --- | --- |
| C-S | CC(=O)Nc1cocc1[S](=O)=O + [CH3] | 3.191 |
| C-N | C[C]=O + CS(=O)(=O)c1cocc1[NH] | 3.747 |
| C-C | [CH3] + CS(=O)(=O)c1cocc1N[C]=O | 3.934 |
| C-S | CC(=O)Nc1[c]coc1 + C[S](=O)=O | 4.026 |
| C-H | [CH2]C(=O)Nc1cocc1S(C)(=O)=O + [H] | 4.243 |
| N-H | CC(=O)[N]c1cocc1S(C)(=O)=O + [H] | 4.250 |
| C-H | [CH2]S(=O)(=O)c1cocc1NC(C)=O + [H] | 4.524 |
| C-N | CC([NH])=O + CS(=O)(=O)c1[c]coc1 | 5.255 |
| C-H | CC(=O)Nc1co[c]c1S(C)(=O)=O + [H] | 5.256 |
| C-H | CC(=O)Nc1[c]occ1S(C)(=O)=O + [H] | 5.300 |

### C=CCC(c1ccccc1)c1cccs1

| bond | radicals formed | bond dissociation enthalpy (eV) |
| --- | --- | --- |
| C-C | [CH2]C=C + [CH](c1ccccc1)c1cccs1 | 2.353 |
| C-H | C=CC[C](c1ccccc1)c1cccs1 + [H] | 3.425 |
| C-H | C=C[CH]C(c1ccccc1)c1cccs1 + [H] | 3.704 |
| C-C | C=CC[CH]c1cccs1 + [c]1ccccc1 | 3.758 |
| C-C | C=CC[CH]c1ccccc1 + [c]1cccs1 | 4.112 |
| C-C | [CH]=C + [CH2]C(c1ccccc1)c1cccs1 | 4.376 |
| C-H | C=[C]CC(c1ccccc1)c1cccs1 + [H] | 4.653 |
| C-H | [CH]=CCC(c1ccccc1)c1cccs1 + [H] | 4.816 |
| C-H | C=CCC(c1[c]cccc1)c1cccs1 + [H] | 4.851 |
| C-H | C=CCC(c1c[c]ccc1)c1cccs1 + [H] | 4.878 |
| C-H | C=CCC(c1cc[c]cc1)c1cccs1 + [H] | 4.896 |
| C-H | C=CCC(c1ccccc1)c1c[c]cs1 + [H] | 4.997 |
| C-H | C=CCC(c1ccccc1)c1[c]ccs1 + [H] | 5.003 |
| C-H | C=CCC(c1ccccc1)c1cc[c]s1 + [H] | 5.092 |